Relaxed molecules, calculated positions (Å). Atoms in no particular order

atom x y z
H1 1.302 0.082 2.140
C2 -2.879 -0.892 -0.743
H3 -3.186 -0.126 -1.444
H4 2.895 -1.652 1.343
C5 0.512 2.681 -1.077
H6 -1.385 -1.589 0.574
O7 2.229 2.019 0.342
C8 2.065 -1.376 0.706
O9 0.773 -1.742 1.201
H10 2.199 -1.522 -0.358
C11 1.146 1.740 -0.125
C12 0.408 0.515 0.198
H13 -3.557 -1.714 -0.571
H14 -1.170 1.038 -1.060
N15 0.032 3.426 -1.820
C16 -1.696 -0.820 -0.116
C17 -0.804 0.294 -0.358
C18 1.119 -0.361 1.167

Bonds of each atom but hydrogen, with their lengths:
C2: H3 1.083, H13 1.079, C16 1.341
C5: C11 1.481, N15 1.156
O7: C11 1.212
C8: H4 1.082, O9 1.431, H10 1.082, C18 1.462
O9: C8 1.431, C18 1.424
C11: C5 1.481, O7 1.212, C12 1.466
C12: C11 1.466, C17 1.352, C18 1.487
N15: C5 1.156
C16: C2 1.341, H6 1.079, C17 1.447
C17: C12 1.352, H14 1.086, C16 1.447
C18: H1 1.085, C8 1.462, O9 1.424, C12 1.487

Double bonds: C2=C16, O7=C11, C12=C17
Triple bond: C5#N15

SMILES: C=C/C=C(/C(=O)C#N)[C@@H]1CO1

Atoms in the order of the SMILES: C2, C16, C17, C12, C11, O7, C5, N15, C18, C8, O9

---

atom x y z
H1 2.304 3.758 -0.744
C2 1.833 1.964 0.315
C3 0.873 -1.022 0.397
C4 -1.489 -0.181 0.639
H5 3.707 2.901 -0.130
C6 -2.530 -2.539 -0.402
H7 2.164 1.409 -1.769
H8 -4.456 -1.626 -0.144
C9 -2.861 -0.331 0.491
C10 -0.622 -1.212 0.269
C11 -3.386 -1.510 -0.031
O12 1.217 1.789 1.350
C13 1.393 -0.260 -0.784
H14 2.666 3.808 0.999
C15 2.683 3.191 0.108
H16 1.353 -2.002 0.415
C17 -1.155 -2.389 -0.251
H18 1.104 -0.499 1.319
H19 1.424 -0.817 -1.715
H20 -0.491 -3.195 -0.535
H21 -1.073 0.731 1.045
C22 1.797 1.018 -0.827
H23 -3.523 0.470 0.786
H24 -2.930 -3.460 -0.803

Bonds of each atom but hydrogen, with their lengths:
C2: O12 1.217, C15 1.507, C22 1.483
C3: C10 1.512, C13 1.499, H16 1.091, H18 1.085
C4: C9 1.388, C10 1.397, H21 1.081
C6: C11 1.389, C17 1.391, H24 1.081
C9: C4 1.388, C11 1.392, H23 1.080
C10: C3 1.512, C4 1.397, C17 1.393
C11: C6 1.389, H8 1.082, C9 1.392
O12: C2 1.217
C13: C3 1.499, H19 1.085, C22 1.341
C15: H1 1.091, C2 1.507, H5 1.091, H14 1.084
C17: C6 1.391, C10 1.393, H20 1.082
C22: C2 1.483, H7 1.084, C13 1.341

Double bonds: C2=O12, C13=C22
Aromatic bonds: C4:C9, C4:C10, C6:C11, C6:C17, C9:C11, C10:C17

SMILES: CC(=O)/C=C\Cc1ccccc1

Atoms in the order of the SMILES: C15, C2, O12, C22, C13, C3, C10, C17, C6, C11, C9, C4